**Proton affinities (calculated, gas phase, 298.15 K, ±0.02 eV)**

CSc1cccnc1S(C)(=O)=O

ion formed: atom, proton affinity (eV)
- CSc1ccc[nH+]c1S(C)(=O)=O: N, 9.616
- CSc1cccnc1S(C)(=O)=[OH+]: O, 9.022
- C[SH+]c1cccnc1S(C)(=O)=O: S, 8.852

CSc1ncccc1C

- CSc1[nH+]cccc1C: N, 9.804
- C[SH+]c1ncccc1C: S, 8.667

CSc1ncccc1C#N

- CSc1[nH+]cccc1C#N: N, 9.220
- CSc1ncccc1C#[NH+]: N, 8.444
- C[SH+]c1ncccc1C#N: S, 8.260

CSc1ncccc1C(C)(C)C

- CSc1[nH+]cccc1C(C)(C)C: N, 9.879
- C[SH+]c1ncccc1C(C)(C)C: S, 8.862

CSc1ncccc1C1CC1

- CSc1[nH+]cccc1C1CC1: N, 9.863
- C[SH+]c1ncccc1C1CC1: S, 8.761

CSc1ncccc1O

- CSc1[nH+]cccc1O: N, 9.683
- C[SH+]c1ncccc1O: S, 8.679

3-trimethylsilylpyridine (C[Si](C)(C)c1cccnc1)

- C[Si](C)(C)c1ccc[nH+]c1: N, 9.923

C[Si](C)(C)c1ncccc1CC#N

- C[Si](C)(C)c1[nH+]cccc1CC#N: N, 9.878
- C[Si](C)(C)c1ncccc1CC#[NH+]: N, 8.323

2-(4-methylphenyl)pyridine (Cc1ccc(-c2ccccn2)cc1)

- Cc1ccc(-c2cccc[nH+]2)cc1: N, 9.995

3-(4-methylphenyl)pyridine (Cc1ccc(-c2cccnc2)cc1)

- Cc1ccc(-c2ccc[nH+]c2)cc1: N, 9.885

Cc1ccc(-c2ncccc2F)cc1

- Cc1ccc(-c2[nH+]cccc2F)cc1: N, 9.786

3-methylpyridine (Cc1cccnc1)

- Cc1ccc[nH+]c1: N, 9.778